Calculated electron affinities of radicals (gas phase, 298.15 K, ±0.02 eV)

radical: anion, electron affinity (eV)
N#C[C]1CCC(Cc2ccccc2)C1: N#C[C-]1CCC(Cc2ccccc2)C1, 1.304
CC(C)C1CCCC(C(C)(C)C)[N]1: CC(C)C1CCCC(C(C)(C)C)[N-]1, 1.079
[CH2]C(=O)NN1CCC(F)CC1: [CH2-]C(=O)NN1CCC(F)CC1, 1.837
CC(=O)[N]N1CCC(F)CC1: CC(=O)[N-]N1CCC(F)CC1, 2.079